Reaction thermochemistry, computed (gas phase, 298.15 K, machine-learned potential, ±0.8 kcal/mol):

reaction,type,ΔH (kcal/mol),Gibbs energy of reaction (kcal/mol)
O=C(CC(F)(F)F)Oc1ccccc1 + C (methane) → CCC(=O)Oc1ccccc1 + FC(F)F (fluoroform),exchange of groups with methane,4.5,2.2
O=C(CC(F)(F)F)Oc1ccccc1 + O[N+](=O)[O-] (nitric acid) → O=C(CC(F)(F)F)Oc1ccccc1[N+](=O)[O-] + O (water),nitration of the aromatic ring with nitric acid,-26.2,-24.2
O=C(CC(F)(F)F)Oc1ccccc1 + O[N+](=O)[O-] (nitric acid) → O=C(CC(F)(F)F)Oc1cccc([N+](=O)[O-])c1 + O (water),nitration of the aromatic ring with nitric acid,-28.8,-27.1
O=C(CC(F)(F)F)Oc1ccccc1 + ClCl (chlorine) → O=C(CC(F)(F)F)Oc1ccc(Cl)cc1 + Cl (hydrogen chloride),chlorination of the aromatic ring,-28.3,-27.7
CSc1csc(C(N)=O)n1 + OO (hydrogen peroxide) → CS(=O)c1csc(C(N)=O)n1 + O (water),oxidation of the sulfur atom with hydrogen peroxide,-49.9,-48.1
CSc1csc(C(N)=O)n1 + C (methane) → CSc1csc(C)n1 + NC=O (formamide),exchange of groups with methane,8.9,5.9
CSc1csc(C(N)=O)n1 + O[N+](=O)[O-] (nitric acid) → CSc1nc(C(N)=O)sc1[N+](=O)[O-] + O (water),nitration of the aromatic ring with nitric acid,-24.8,-22.8
CSc1csc(C(N)=O)n1 + ClCl (chlorine) → NC(=O)c1nc(SCCl)cs1 + Cl (hydrogen chloride),chlorination of a saturated carbon,-26.9,-25.8
CN(C)c1ccc(N(C)C)[nH]1 + ClCl (chlorine) → CN(C)c1ccc(N(C)CCl)[nH]1 + Cl (hydrogen chloride),chlorination of a saturated carbon,-34.7,-34.5
CN(C)c1ccc(N(C)C)[nH]1 + O[N+](=O)[O-] (nitric acid) → CN(C)c1cc([N+](=O)[O-])c(N(C)C)[nH]1 + O (water),nitration of the aromatic ring with nitric acid,-32.3,-30.9
CN(C)c1ccc(N(C)C)[nH]1 + ClCl (chlorine) → CN(C)c1cc(Cl)c(N(C)C)[nH]1 + Cl (hydrogen chloride),chlorination of the aromatic ring,-27.8,-27.8
C#CC1CCCCC1Cc1ccccc1 + ClCl (chlorine) → C#CC1CCCCC1Cc1cccc(Cl)c1 + Cl (hydrogen chloride),chlorination of the aromatic ring,-30.3,-29.7
C#CC1CCCCC1Cc1ccccc1 + C (methane) → C#C (acetylene) + CC1CCCCC1Cc1ccccc1,exchange of groups with methane,8.1,7.8
C#CC1CCCCC1Cc1ccccc1 + [H][H] (hydrogen) → C=CC1CCCCC1Cc1ccccc1,hydrogenation of the C#C bond to C=C,-39.1,-30.1
C#CC1CCCCC1Cc1ccccc1 + ClCl (chlorine) → C#CC1CCC(Cl)CC1Cc1ccccc1 + Cl (hydrogen chloride),chlorination of a saturated carbon,-32.2,-31.6